Computed tautomeric equilibria (gas phase, 298.15 K, ±0.6 kcal/mol)

tautomer A	tautomer B	ΔH (A to B) (kcal/mol)	ΔG (A to B) (kcal/mol)
NC(=O)CNC(=O)c1cccc(F)c1	NC(O)=CNC(=O)c1cccc(F)c1	20.2	20.5
NC(=O)CNC(=O)c1cccc(F)c1	NC(=O)CN=C(O)c1cccc(F)c1	10.6	11.0
NC(=O)CNC(=O)c1cccc(F)c1	N=C(O)CN=C(O)c1cccc(F)c1	26.0	26.7
NC(=O)CNC(=O)c1cccc(F)c1	NC(O)=CN=C(O)c1cccc(F)c1	29.2	28.9